**Bonds broken and formed (calculated, isolated molecules, 298.15 K, bond dissociation enthalpies in kcal/mol, ±0.6 kcal/mol)**

CC(=O)c1cc([N+](=O)[O-])nc(C(=O)O)n1 + [H][H] → O=[NH+][O-] + CC(=O)c1ccnc(C(=O)O)n1
Broken: N-C in CC(=O)c1cc([N+](=O)[O-])nc(C(=O)O)n1 62.8, H-H in [H][H] 104.1
Formed: N-H in O=[NH+][O-] 70.4, C-H in CC(=O)c1ccnc(C(=O)O)n1 108.8
ΔH = 166.9 - 179.2 = -12.3 kcal/mol